**Computed isomers (gas phase, 298.15 K, ±0.2 kcal/mol)**

C4H5BrO2:

isomer	enthalpy above the lowest of these (kcal/mol)
CC(=O)/C=C(\O)Br	0.0
CC(=O)/C=C(/O)Br	11.7

C10H16BrClOS:

isomer	enthalpy above the lowest of these (kcal/mol)
CC(=O)[C@]1(Br)CC[C@@](C)(Cl)CCCS1	0.0
CC(=O)[C@]1(Br)CC[C@](C)(Cl)CCCS1	0.1